# Calculated geometry (isolated molecules, Å, at the energy minimum)

15
C5H8O2
C -0.592 -0.041 0.764
C 0.600 0.479 0.033
O -1.835 0.577 0.319
H 0.571 -0.589 -1.832
H 1.611 0.993 1.810
H -0.335 0.914 -1.839
H 1.436 0.946 -1.881
H -0.845 -1.797 -0.550
H 2.520 1.334 0.236
H -0.477 0.095 1.840
O -2.483 -0.769 0.263
C 0.570 0.438 -1.465
H -1.187 -2.153 1.173
C -1.187 -1.389 0.400
C 1.633 0.962 0.729

Structure: C=C(C)[C@@H]1COO1

15
C5H8O2
H -0.944 1.344 -1.009
C -0.119 -1.005 0.085
C 0.222 -0.449 1.434
C -0.655 0.155 2.233
O 0.043 0.729 -2.761
H -1.695 0.253 1.950
H -1.195 -0.959 -0.085
O 0.232 -0.691 -2.330
H 0.714 1.997 -1.223
H 0.187 -2.051 0.016
C 0.583 -0.228 -1.001
C 0.063 1.140 -1.375
H 1.257 -0.534 1.750
H -0.361 0.553 3.193
H 1.668 -0.255 -0.876

Structure: C=CC[C@@H]1COO1

13
C4H6O3
C -0.214 -1.583 0.773
H -0.783 1.843 0.372
H -0.779 2.274 -1.366
H 0.273 -2.532 0.992
H -1.237 -1.727 0.437
C -0.141 0.297 -0.934
H 0.737 2.171 -0.420
C 0.645 -0.609 0.001
O 1.011 0.014 1.251
H 1.514 -1.004 -0.523
O -0.133 -0.688 1.912
C -0.254 1.746 -0.577
O -0.640 -0.202 -1.917

Structure: CC(=O)[C@@H]1COO1

16
C5H8O3
O 0.470 1.892 -1.741
C 0.553 -1.311 2.112
H 1.336 -1.910 1.647
O 0.152 0.885 -2.801
H -0.808 -0.756 -1.889
H -0.121 -1.951 2.672
C -0.310 1.119 -0.791
H 1.300 -0.244 -0.420
O -1.411 -0.675 0.921
C 0.585 0.353 0.153
C -0.876 0.328 -1.945
H -1.009 1.756 -0.255
C -0.211 -0.559 1.057
H 1.177 1.042 0.760
H -1.868 0.641 -2.265
H 1.043 -0.608 2.785

Structure: CC(=O)C[C@@H]1COO1

14
C4H6O4
H 0.054 0.279 2.544
C -0.233 -0.516 -1.222
O -0.212 -0.226 0.111
H -1.477 -2.225 -1.022
H -1.471 -1.483 -2.642
O 0.431 2.172 1.692
C -1.462 -1.288 -1.577
H 1.809 0.135 0.077
O 0.750 1.917 0.253
O 0.640 -0.178 -1.973
C 0.903 0.528 0.527
H -2.343 -0.719 -1.288
C 0.827 0.814 2.000
H 1.783 0.789 2.520

Structure: CC(=O)O[C@@H]1COO1

16
C4H9NO2
H 1.331 0.524 -1.202
C 0.322 0.349 -0.833
C 1.457 -0.827 0.904
H -1.196 -1.300 0.806
O -0.309 -0.707 -1.651
H 1.259 -1.850 0.564
H -1.658 0.401 0.933
H -0.745 -0.351 2.239
C -0.745 1.297 -1.331
H -0.396 1.995 -2.091
H 1.574 -0.842 1.986
H -1.333 1.814 -0.577
H 2.392 -0.485 0.463
N 0.386 0.095 0.554
O -1.465 0.199 -1.924
C -0.874 -0.316 1.159

Structure: CN(C)[C@@H]1COO1